Geometry, calculated (gas phase, Å, at the energy minimum)

43
C12H21ClN2O3S4
C 1.4441 0.8709 -0.8207
C 2.6463 -1.1550 -1.8508
H 0.3968 -0.8237 3.9885
S 2.7820 2.0579 -1.1807
H -2.5357 -1.4215 0.2332
H 4.2580 0.5123 -0.0769
C -0.8615 -0.5950 1.2692
C 0.1194 0.5790 1.3997
H 5.0832 1.5527 -1.2455
H -0.8728 -1.7542 4.8214
N 1.2900 0.2501 -3.2510
O -2.4700 1.8237 0.1644
H 2.1903 0.6270 -3.5283
H 2.1899 1.0149 1.1758
H -0.2242 1.0689 -4.2284
C -1.9537 -0.5014 0.1836
H -4.8230 1.3584 0.9800
H 1.7830 -0.6275 0.7286
C -0.3932 -1.5577 3.8650
H 0.6804 2.1667 -3.4108
S 4.1964 -0.3516 -2.3208
C -2.8869 0.7077 0.3859
O -2.6245 -1.9805 2.6284
C 1.4513 0.4098 0.6500
N 0.2688 1.2413 -3.3639
H -4.3162 -0.2067 1.6850
O -2.1324 0.3274 3.3921
H -4.7800 -0.1273 -0.0085
H 2.7569 -1.5979 -0.8625
Cl -2.6703 -0.6762 -2.3996
C -4.2973 0.4264 0.7995
H -0.3754 1.5022 1.1004
H 0.3578 0.7082 2.4555
C -1.3518 -0.3673 -1.2171
H 2.5101 -1.9598 -2.5732
H -1.0523 0.6555 -1.4108
C 4.1949 0.9487 -1.0740
C 1.4119 -0.2450 -1.8932
H -0.0218 -2.4821 3.4323
H -0.3110 -1.5190 1.0754
S -1.6812 -0.9166 2.8355
S 0.0536 -1.4444 -1.5464
H 0.5700 1.5007 -0.9864
SMILES: CC(=O)[C@H]1[C@H](Cl)S[C@]2(NN)CSCS[C@@H]2CC[C@H]1S(C)(=O)=O

26
C7H12N2O5
C -0.5431 3.1000 0.6831
H -1.7660 2.6830 -0.9892
H -0.0928 -3.6771 1.4481
H 1.2527 -4.6298 0.7769
H -0.2701 2.4250 3.2002
H 1.4760 2.1236 2.9678
H 1.3114 -0.5143 -1.2913
O -0.0020 1.6085 -1.2060
H -1.1374 -1.3109 -2.6321
C 0.7258 -2.9721 -0.4335
O -1.2354 3.9141 1.2333
C 0.2478 -0.7402 -1.2619
H -0.2855 3.5914 -1.3672
H 0.3999 -1.7247 -3.0038
C 0.6237 2.7139 2.6542
H -0.3504 -4.7363 0.0546
H -0.7386 -1.7209 0.3292
O 1.5864 -3.1126 -1.2881
N 0.0233 -1.8160 -0.3208
C 0.3579 -4.0640 0.5370
H 0.8096 3.7737 2.8024
C -0.7024 2.7739 -0.7860
C -0.5058 0.4675 -0.7376
N -0.1784 -0.9867 -2.6226
O 0.4550 2.4310 1.2581
O -1.4616 0.3999 -0.0046
SMILES: COC(=O)COC(=O)[C@H](N)NC(C)=O